Geometry of N#C[C@](N)(COc1ccccc1)c1cccs1, C13H12N2OS (calculated, isolated molecules, Å, at the energy minimum):

29
N#C[C@](N)(COc1ccccc1)c1cccs1 C13H12N2OS
H -1.429 -0.449 5.306
H 1.548 -1.039 1.402
H -0.480 -1.229 -3.399
H -2.516 0.464 -2.293
H 1.356 -0.913 -5.278
O -0.818 0.223 0.930
N -1.957 0.023 -1.574
H -2.124 0.393 3.080
C 0.453 -1.217 4.606
C 1.856 0.965 -4.342
C 0.022 0.127 -0.199
C -0.726 0.769 -1.369
H 0.213 -0.916 -0.462
H 2.234 -1.864 3.606
C -0.975 2.197 -1.039
C -0.778 -0.581 4.454
C 1.168 -0.206 -4.485
H 0.967 0.649 -0.031
C 0.136 0.671 -2.604
N -1.194 3.306 -0.796
C 0.890 -0.905 2.247
S 1.302 1.870 -3.001
H -2.490 0.022 -0.714
C -1.177 -0.108 3.214
H 0.762 -1.582 5.574
C 1.277 -1.374 3.502
C 0.178 -0.379 -3.481
C -0.341 -0.272 2.111
H 2.644 1.356 -4.963

Rotational constants (GHz): 0.938, 0.210, 0.195